## Conformers, calculated (isolated molecules, atoms numbered as in the SMILES, hydrogens last, machine-learned potential, ±0.004 eV)

### C#C[C@@H](NC(=O)c1ccccc1)C(=O)OC

conformer,shape,ΔE (eV)
1,C2-C3-N4-C5 -172°; C3-N4-C5-O6 10°; N4-C5-C7-C8 -21°; C2-C3-C13-O14 -99°; C3-C13-O15-C16 -179°,0.000
2,C2-C3-N4-C5 -85°; C3-N4-C5-O6 -1°; N4-C5-C7-C8 19°; C2-C3-C13-O14 -106°; C3-C13-O15-C16 -176°,0.021
3,C2-C3-N4-C5 -112°; C3-N4-C5-O6 7°; N4-C5-C7-C8 158°; C2-C3-C13-O14 -109°; C3-C13-O15-C16 -178°,0.022
4,C2-C3-N4-C5 -169°; C3-N4-C5-O6 13°; N4-C5-C7-C8 -152°; C2-C3-C13-O14 -102°; C3-C13-O15-C16 -179°,0.027
5,C2-C3-N4-C5 -178°; C3-N4-C5-O6 7°; N4-C5-C7-C8 162°; C2-C3-C13-O14 84°; C3-C13-O15-C16 -179°,0.049

### C#C[C@@H](NC(=O)c1ccccc1)C(C)(C)C

conformer,shape,ΔE (eV)
1,C2-C3-N4-C5 -129°; C3-N4-C5-O6 -5°; N4-C5-C7-C8 -157°; C2-C3-C13-C14 -62°,0.000
2,C2-C3-N4-C5 -136°; C3-N4-C5-O6 -152°; N4-C5-C7-C8 41°; C2-C3-C13-C14 177°,0.177
3,C2-C3-N4-C5 -78°; C3-N4-C5-O6 145°; N4-C5-C7-C8 -43°; C2-C3-C13-C14 -65°,0.211

### C#C[C@@H](NC(=O)c1ccccc1)C(C)=O

conformer,shape,ΔE (eV)
1,C2-C3-N4-C5 -91°; C3-N4-C5-O6 6°; N4-C5-C7-C8 160°; C2-C3-C13-C14 57°,0.000
2,C2-C3-N4-C5 -169°; C3-N4-C5-O6 10°; N4-C5-C7-C8 160°; C2-C3-C13-C14 77°,0.010
3,C2-C3-N4-C5 -85°; C3-N4-C5-O6 6°; N4-C5-C7-C8 7°; C2-C3-C13-C14 60°,0.014
4,C2-C3-N4-C5 -174°; C3-N4-C5-O6 -7°; N4-C5-C7-C8 22°; C2-C3-C13-C14 -90°,0.074
5,C2-C3-N4-C5 75°; C3-N4-C5-O6 -6°; N4-C5-C7-C8 22°; C2-C3-C13-C14 11°,0.120

### C#C[C@@H](NC(=O)c1ccccc1)C(C)C

conformer,shape,ΔE (eV)
1,C2-C3-N4-C5 -151°; C3-N4-C5-O6 -2°; N4-C5-C7-C8 23°; C2-C3-C13-C14 65°,0.000
2,C2-C3-N4-C5 -131°; C3-N4-C5-O6 -5°; N4-C5-C7-C8 -159°; C2-C3-C13-C14 -63°,0.016
3,C2-C3-N4-C5 -132°; C3-N4-C5-O6 -5°; N4-C5-C7-C8 -160°; C2-C3-C13-C14 -177°,0.023
4,C2-C3-N4-C5 -134°; C3-N4-C5-O6 -4°; N4-C5-C7-C8 154°; C2-C3-C13-C14 173°,0.023
5,C2-C3-N4-C5 63°; C3-N4-C5-O6 9°; N4-C5-C7-C8 157°; C2-C3-C13-C14 -176°,0.143

### C#C[C@@H](NC(=O)c1ccccc1)N(C)C

conformer,shape,ΔE (eV)
1,C2-C3-N4-C5 -133°; C3-N4-C5-O6 -3°; N4-C5-C7-C8 24°; C2-C3-N13-C14 -63°,0.000
2,C2-C3-N4-C5 -128°; C3-N4-C5-O6 0°; N4-C5-C7-C8 -157°; C2-C3-N13-C14 55°,0.064
3,C2-C3-N4-C5 -74°; C3-N4-C5-O6 9°; N4-C5-C7-C8 -21°; C2-C3-N13-C14 -50°,0.110